# Computed conformers of O[C@@H]1CNCC[C@@H]2CCNC[C@H]21 (isolated molecules, atoms numbered as in the SMILES, hydrogens last, from a machine-learned potential, ±0.1 kcal/mol)

| conformer | shape | relative energy (kcal/mol) |
| --- | --- | --- |
| 1 | H13-O1-C2-C3 73°; C6 on C7 equatorial; C2 on C12 equatorial | 0.00 |
| 2 | H13-O1-C2-C3 -178°; C6 on C7 equatorial; C2 on C12 equatorial | 0.66 |
| 3 | H13-O1-C2-C3 56° | 3.26 |
| 4 | H13-O1-C2-C3 -50°; C6 on C7 equatorial; C2 on C12 equatorial | 4.17 |
| 5 | H13-O1-C2-C3 -61° | 5.33 |